# Conformers, computed (isolated molecules, atoms numbered as in the SMILES, hydrogens last, from a machine-learned potential, ±0.004 eV)

## NCc1ccc2cc(C3CC3)oc2c1

conformer: shape, energy above the lowest (eV)
1: H15-N1-C2-C3 -55°; N1-C2-C3-C4 -76°; C7-C8-C9-C10 146°, 0.000
2: H15-N1-C2-C3 -66°; N1-C2-C3-C4 147°; C7-C8-C9-C10 -19°, 0.036
3: H15-N1-C2-C3 57°; N1-C2-C3-C4 -88°; C7-C8-C9-C10 34°, 0.065
4: H15-N1-C2-C3 63°; N1-C2-C3-C4 49°; C7-C8-C9-C10 -33°, 0.073

## NCc1ccc2cc(C=O)oc2c1

1: H14-N1-C2-C3 176°; N1-C2-C3-C4 -47°; C7-C8-C9-O10 0°, 0.000
2: H14-N1-C2-C3 -60°; N1-C2-C3-C4 82°; C7-C8-C9-O10 0°, 0.008
3: H14-N1-C2-C3 171°; N1-C2-C3-C4 157°; C7-C8-C9-O10 180°, 0.013

## Nc1cc2ccc(C(=O)O)cc2o1

1: H14-N1-C2-C3 -24°; C6-C7-C8-O9 179°; C7-C8-O10-H19 180°, 0.000
2: H14-N1-C2-C3 24°; C6-C7-C8-O9 1°; C7-C8-O10-H19 -180°, 0.001
3: H14-N1-C2-C3 23°; C6-C7-C8-O9 162°; C7-C8-O10-H19 -7°, 0.253
4: H14-N1-C2-C3 23°; C6-C7-C8-O9 19°; C7-C8-O10-H19 9°, 0.275